## Reaction enthalpies from bond strengths, calculated (gas phase, 298.15 K, bond dissociation enthalpies in kJ/mol, ±2 kJ/mol)

C#CC=CCF + hydrogen fluoride, F -> fluorine, FF + C#CC=CC
Broken: F-C in C#CC=CCF 388, F-H in hydrogen fluoride, F 570
Formed: F-F in fluorine, FF 160, C-H in C#CC=CC 351
ΔH = 958 - 511 = 447 kJ/mol

C#CCC(O)CCC + chloromethane, CCl -> C#CCC(O)CC + chloroethane, CCCl
Broken: C-C in C#CCC(O)CCC 376, C-Cl in chloromethane, CCl 350
Formed: C-C in C#CCC(O)CC 380, C-Cl in chloroethane, CCCl 354
ΔH = 726 - 734 = -8 kJ/mol

C#CCSCN(C)C + methane, C -> trimethylamine, CN(C)C + C#CCSC
Broken: N-C in C#CCSCN(C)C 312, C-H in methane, C 438
Formed: N-C in trimethylamine, CN(C)C 330, C-H in C#CCSC 396
ΔH = 750 - 726 = 24 kJ/mol

CSC1CCCCC1F + chlorine, ClCl -> hydrogen chloride, Cl + CSC1(Cl)CCCCC1F
Broken: H-C in CSC1CCCCC1F 386, Cl-Cl in chlorine, ClCl 242
Formed: H-Cl in hydrogen chloride, Cl 431, C-Cl in CSC1(Cl)CCCCC1F 320
ΔH = 628 - 751 = -123 kJ/mol

CC(C)(C)c1ncno1 + methane, C -> neopentane, CC(C)(C)C + c1ncon1
Broken: C-C in CC(C)(C)c1ncno1 466, C-H in methane, C 438
Formed: C-C in neopentane, CC(C)(C)C 366, C-H in c1ncon1 500
ΔH = 904 - 866 = 38 kJ/mol

COCC=CC=O + hydrogen peroxide, OO -> O=CC=CCOO + methanol, CO
Broken: O-C in COCC=CC=O 354, O-O in hydrogen peroxide, OO 210
Formed: O-O in O=CC=CCOO 184, C-O in methanol, CO 384
ΔH = 564 - 568 = -4 kJ/mol